Reaction enthalpies from bond strengths (calculated, isolated molecules, 298.15 K, bond dissociation enthalpies in kcal/mol, ±0.5 kcal/mol)

Sc1nnsn1 + chloromethane (CCl) → CSc1nnsn1 + hydrogen chloride (Cl): ΔH -7.4 kcal/mol
  broken: S-H in Sc1nnsn1 87.3, C-Cl in chloromethane (CCl) 83.6
  formed: S-C in CSc1nnsn1 75.3, H-Cl in hydrogen chloride (Cl) 103.0